# Geometry and vibrations, computed (isolated molecules, Å, at the energy minimum)

## COC(CC1CCC1)(OC)C(C)=O, C10H18O3

31
COC(CC1CCC1)(OC)C(C)=O C10H18O3
H -1.4122 2.1227 -2.5985
H -2.8556 0.2469 -1.6872
H -1.5097 3.3693 -1.3362
H -0.9970 -0.2961 3.5493
H -1.7145 -0.4926 0.5390
H 1.6802 -1.4929 3.8545
H 0.0762 2.8023 -1.8935
C 1.5743 -0.5064 1.8150
H -0.3837 -1.5667 0.1054
C -0.6415 -0.5309 0.3401
H 0.0161 1.0048 1.6872
C -0.9511 2.5079 -1.6888
H -2.5424 -0.7893 -3.0970
C -2.2649 -0.5871 -2.0668
H 2.8911 -0.5274 -1.7538
C 1.2351 -0.6617 3.3128
H -2.4641 -1.4739 -1.4637
C 0.1036 -0.0768 1.5800
H 2.3605 0.1882 1.5322
C -0.2518 -0.7698 2.9137
H 1.7691 -1.4791 1.3582
H 1.4298 0.2624 3.8546
O -0.8817 -0.2718 -2.0826
C -0.3955 0.3298 -0.9002
C 1.1226 0.4774 -1.1438
H 1.5047 -0.7058 -2.8651
H -0.5354 -1.8098 2.7425
C 1.8169 -0.6701 -1.8227
O 1.7098 1.4656 -0.7713
O -1.0160 1.5497 -0.6399
H 1.5271 -1.6189 -1.3735

Frequencies (harmonic, cm-1): 41, 65, 81, 85, 104, 120, 140, 166, 175, 191, 199, 222, 286, 306, 336, 386, 390, 423, 459, 544, 603, 643, 663, 710, 783, 798, 853, 913, 940, 951, 965, 988, 993, 1015, 1038, 1086, 1096, 1131, 1135, 1164, 1183, 1187, 1196, 1203, 1220, 1229, 1232, 1257, 1262, 1267, 1276, 1297, 1317, 1360, 1394, 1400, 1467, 1471, 1472, 1478, 1479, 1484, 1492, 1500, 1507, 1518, 1520, 1529, 1783, 3030, 3034, 3042, 3042, 3047, 3055, 3068, 3075, 3089, 3102, 3112, 3120, 3124, 3130, 3135, 3145, 3153, 3164
Zero-point energy: 711 kJ/mol
Entropy at 298.15 K (vibrations below 60 cm^-1 counted as 60): 510.1 J/(mol K)
Rotational constants (GHz): 1.149, 0.561, 0.510

## COC(CC1CCC1)(OC)C(F)(F)F, C9H15F3O2

29
COC(CC1CCC1)(OC)C(F)(F)F C9H15F3O2
H 2.1294 0.1699 2.8153
H -0.0255 -3.6765 1.7966
C 0.6576 1.9801 -2.7202
C -1.5813 0.3225 1.4561
H 0.4740 -1.1730 -0.8820
H 0.7260 -0.8400 3.2370
H 0.8351 2.4368 -0.4972
O 0.8169 -0.0627 1.3070
C 0.8543 1.6333 -1.2288
C -0.4276 -0.5634 0.9229
H -0.0797 -3.2064 0.0887
H -1.2855 1.3011 -1.1172
H 1.7531 1.0365 -1.0757
F -1.8259 0.1195 2.7496
C 0.1524 -2.8655 1.0976
H 0.4714 -0.1589 -3.1329
C 1.0559 0.0523 2.7079
H 0.5534 0.9258 3.1214
C -0.1675 0.6819 -2.8582
H -1.0455 0.6888 -3.5010
H -1.2899 -1.1856 -0.9205
H 0.0283 2.8602 -2.8429
O -0.7065 -1.8091 1.4992
F -2.7143 0.0794 0.7928
H 1.1986 -2.5631 1.1489
H 1.5436 2.0871 -3.3413
F -1.2943 1.6187 1.3086
C -0.4187 -0.6104 -0.6031
C -0.3878 0.7204 -1.3284

Frequencies (harmonic, cm-1): 52, 67, 97, 104, 109, 137, 164, 171, 198, 212, 239, 276, 291, 314, 354, 374, 384, 422, 456, 545, 584, 630, 664, 683, 764, 785, 798, 862, 916, 938, 963, 981, 1005, 1008, 1084, 1087, 1138, 1141, 1166, 1185, 1186, 1198, 1206, 1215, 1220, 1229, 1235, 1247, 1257, 1265, 1277, 1290, 1304, 1357, 1388, 1421, 1472, 1477, 1482, 1484, 1492, 1507, 1512, 1518, 1520, 1525, 3035, 3046, 3047, 3049, 3065, 3068, 3078, 3102, 3107, 3113, 3123, 3124, 3136, 3151, 3156
Zero-point energy: 628 kJ/mol
Entropy at 298.15 K (vibrations below 60 cm^-1 counted as 60): 502.4 J/(mol K)
Rotational constants (GHz): 0.975, 0.514, 0.469